## Bonds broken and formed, computed (isolated molecules, 298.15 K, bond dissociation enthalpies in kJ/mol, machine-learned potential, ±2 kJ/mol)

CCC1CCC(O)CC1 + hydrogen chloride, Cl -> CCC1CCC(O)C(Cl)C1 + hydrogen, [H][H]: ΔH 44.1 kJ/mol
  broken: C-H in CCC1CCC(O)CC1 418.6, Cl-H in hydrogen chloride, Cl 431.1
  formed: C-Cl in CCC1CCC(O)C(Cl)C1 370.2, H-H in hydrogen, [H][H] 435.4